## Enthalpies of homolysis of C=C(COC=CF)C(F)(F)F (calculated, isolated molecules, 298.15 K, ±2 kJ/mol)

bond: radicals formed, enthalpy of homolysis (kJ/mol)
C-O: [CH2]C(=C)C(F)(F)F + [O]C=CF, 192
C-H: C=C([CH]OC=CF)C(F)(F)F + [H], 352
C-O: C=C(C[O])C(F)(F)F + [CH]=CF, 413
C-C: C=[C]C(F)(F)F + [CH2]OC=CF, 421
C-C: C=[C]COC=CF + F[C](F)F, 448
C-H: C=C(CO[C]=CF)C(F)(F)F + [H], 461
C-H: C=C(COC=[C]F)C(F)(F)F + [H], 477
C-H: [CH]=C(COC=CF)C(F)(F)F + [H], 478
C-F: C=C(COC=CF)[C](F)F + [F], 492
C-F: [CH]=COCC(=C)C(F)(F)F + [F], 501